Distorted molecules: calculated positions (Å), displacements from the relaxed shape (Å), forces (eV/Å, ±0.009) and work on the way back, half of force times distance (eV); atoms in the order of the SMILES, hydrogens last

O=C(C[C@H]1CO1)[C@H](O)C1CCC1:

26
positions, displacements, forces, work
O -1.184 -0.738 2.451 0.029 -0.033 0.050 -0.710 -0.452 -0.559 0.017
C -0.997 -0.180 1.393 -0.029 -0.049 0.035 3.125 1.434 -1.623 0.109
C -0.728 1.384 1.336 0.113 0.010 0.036 -1.015 1.438 1.567 0.022
C -1.713 2.073 0.317 0.095 0.081 -0.011 -4.060 -3.865 2.416 0.363
C -1.371 3.238 -0.341 0.101 0.030 0.067 -10.164 -1.682 -5.177 0.712
O -1.317 1.880 -1.056 0.124 -0.052 -0.003 -0.201 1.493 1.646 0.054
C -0.648 -1.033 0.074 0.127 -0.094 -0.012 -4.912 9.021 -1.354 0.728
O -1.010 -2.210 0.259 -0.025 0.090 -0.104 -1.351 -7.182 5.719 0.604
C 0.596 -0.554 -0.512 -0.020 0.145 -0.024 3.550 -6.309 1.241 0.508
C 1.284 -1.781 -1.586 0.162 -0.113 -0.007 -5.345 4.567 -2.761 0.681
C 2.566 -1.542 -0.977 0.043 0.032 -0.041 0.527 -4.659 3.988 0.145
C 1.882 -1.175 0.389 0.035 -0.091 0.026 1.518 6.787 -0.929 0.294
H -0.946 1.696 2.488 0.075 -0.058 0.184 0.449 -0.287 -2.813 0.234
H 0.308 1.854 1.012 0.133 0.218 0.012 -1.688 -1.834 0.791 0.307
H -3.041 1.895 0.547 -0.183 0.110 0.040 4.219 0.311 -0.654 0.382
H -2.180 3.896 -0.897 0.082 0.029 -0.153 1.664 -1.339 1.661 0.078
H -0.558 3.620 -0.235 -0.056 -0.043 0.018 9.482 4.435 1.225 0.350
H -1.541 -0.498 -0.728 -0.028 0.095 -0.081 1.810 -0.856 1.642 0.133
H -1.259 -2.272 1.475 -0.075 0.075 0.167 1.073 0.369 -4.419 0.395
H 0.547 0.424 -0.868 -0.138 0.092 -0.029 0.415 1.355 -0.438 -0.040
H 0.969 -1.258 -2.614 -0.039 0.103 0.001 1.232 -1.929 1.618 0.123
H 0.671 -2.665 -1.363 -0.016 -0.011 0.070 0.822 0.145 -0.178 0.014
H 3.177 -0.822 -1.322 0.062 -0.039 0.072 1.538 2.691 -1.370 0.054
H 3.176 -2.485 -0.921 0.056 -0.004 -0.036 -0.217 0.796 -0.003 0.008
H 1.603 -1.879 1.071 -0.003 0.041 0.052 -1.017 -2.530 1.038 0.023
H 2.380 -0.332 1.169 0.040 -0.030 0.232 -0.744 -1.922 -2.273 0.250

Sum of the work: 6.546 eV. Energy above the relaxed shape: 7.155 eV

CC(C)(C)[C@H](C=O)CC#N:

23
positions, displacements, forces, work
C 0.826 1.270 -1.325 0.050 0.069 -0.011 -3.584 -1.002 -0.074 0.124
C 0.278 -0.026 -0.636 0.046 0.070 0.080 -2.823 -2.502 -3.206 0.281
C 1.187 -1.221 -1.137 0.018 0.016 -0.017 -2.617 2.424 -0.349 0.001
C -1.168 -0.453 -1.284 -0.004 -0.077 -0.014 -1.253 3.852 4.041 0.174
C 0.170 0.032 0.912 -0.032 0.007 0.076 1.289 2.261 -1.660 0.076
C -0.086 -1.260 1.564 -0.051 0.072 0.096 7.145 -1.670 -1.503 0.314
O -1.113 -1.701 1.773 0.001 0.006 -0.085 -6.473 -1.949 1.650 0.079
C -0.919 1.100 1.262 -0.069 0.084 -0.081 6.426 -1.086 6.038 0.512
C -0.619 1.418 2.861 0.000 0.066 0.113 -8.963 -8.872 -41.576 2.642
N -0.415 1.636 3.785 -0.020 0.027 -0.068 8.418 8.866 38.362 1.269
H 0.139 2.152 -1.118 -0.006 0.094 -0.032 1.125 -0.944 -0.389 0.042
H 1.726 1.321 -0.830 -0.056 -0.087 0.117 2.481 1.116 0.368 0.096
H 0.874 1.048 -2.426 0.050 -0.063 -0.027 0.220 0.508 1.183 0.026
H 2.057 -1.026 -0.673 -0.097 0.098 -0.011 3.489 -0.345 1.478 0.194
H 0.711 -2.108 -0.924 -0.059 0.103 -0.086 -0.582 -2.118 1.167 0.142
H 1.311 -1.279 -2.194 0.010 -0.043 0.007 0.119 0.697 -0.864 0.017
H -1.076 -0.622 -2.288 0.024 -0.070 0.056 0.298 -0.831 -2.430 0.035
H -1.941 0.469 -1.199 -0.105 0.001 -0.084 1.711 -1.727 -0.237 0.081
H -1.711 -1.222 -0.707 -0.102 0.035 0.100 0.689 -0.080 -0.496 0.061
H 1.221 0.287 1.132 0.025 -0.070 -0.017 -0.505 0.557 0.740 0.032
H 0.863 -2.094 1.703 0.020 -0.101 0.163 -1.457 2.511 -0.251 0.162
H -1.760 0.626 1.361 0.083 0.047 0.104 -5.084 -2.230 -0.353 0.282
H -0.857 1.965 0.748 -0.029 0.026 -0.020 -0.068 2.563 -1.640 -0.051

Sum of the work: 6.592 eV. Energy above the relaxed shape: 6.088 eV